Deprotonation enthalpies of CCCS(=O)(=O)NC (calculated, gas phase, 298.15 K, ±1.9 kJ/mol):

ion formed: atom | deprotonation enthalpy (kJ/mol)
- CCCS(=O)(=O)[N-]C: N | 1455.9
- CC[CH-]S(=O)(=O)NC: C | 1545.3